Geometry and vibrations, calculated (isolated molecules, Å, at the energy minimum)

**COCC[C@@H](C)OC(=O)CNC(C)=O, C9H17NO4**

Frequencies (harmonic, cm-1): 16, 33, 39, 47, 59, 83, 90, 99, 116, 174, 190, 217, 224, 235, 288, 306, 323, 358, 427, 457, 477, 498, 586, 598, 621, 647, 715, 813, 870, 906, 957, 966, 995, 1006, 1015, 1030, 1061, 1064, 1109, 1158, 1172, 1182, 1186, 1192, 1233, 1242, 1249, 1267, 1285, 1292, 1347, 1387, 1398, 1408, 1420, 1423, 1434, 1480, 1483, 1485, 1493, 1498, 1501, 1501, 1510, 1515, 1537, 1553, 1743, 1787, 2985, 2996, 3018, 3046, 3051, 3052, 3056, 3059, 3091, 3102, 3118, 3134, 3138, 3142, 3144, 3158, 3632
Zero-point energy: 694 kJ/mol
Entropy at 298.15 K (vibrations below 60 cm^-1 counted as 60): 558.3 J/(mol K)
Rotational constants (GHz): 2.276, 0.203, 0.197

31
COCC[C@@H](C)OC(=O)CNC(C)=O C9H17NO4
H -0.9348 2.2165 1.6796
H -2.0365 -6.2318 -1.7594
H 2.2373 1.5645 1.2900
C -1.1949 -5.6581 -1.3828
O -2.6609 -4.5674 0.1671
H 2.6308 4.8443 0.2550
N -1.0816 -3.3022 -0.8184
H -1.5201 -2.3801 1.0064
H -0.5495 -5.3667 -2.2081
C -1.7241 -4.4773 -0.6087
H 0.7379 1.1157 -0.6130
C 1.4667 0.8004 1.3789
H -2.3724 -1.7039 -0.3618
C 0.3474 1.0797 0.4005
H 1.9237 -0.1615 1.1599
O 1.0904 3.6802 -0.4960
C -0.4505 2.3322 0.7079
O -0.6233 -0.0003 0.4668
C -0.3378 -1.1006 -0.2264
H 1.0909 0.7941 2.4020
C 1.8885 4.8396 -0.5493
H -0.2316 4.4631 0.8812
H -0.6323 -6.2944 -0.7017
C -1.4193 -2.1356 -0.0518
H -0.2528 -3.2482 -1.3854
H -1.2344 2.4410 -0.0416
H 1.2767 5.7429 -0.4650
H 2.3989 4.8403 -1.5076
H 1.1205 3.5500 1.5590
O 0.6453 -1.2578 -0.9084
C 0.4018 3.5813 0.7309

**COCC[C@@H](C)OC(=O)C[S@@](C)=O, C8H16O4S**

Frequencies (harmonic, cm-1): 31, 44, 54, 57, 89, 104, 129, 138, 204, 209, 216, 238, 241, 257, 300, 321, 348, 367, 408, 434, 479, 574, 592, 685, 702, 794, 806, 859, 885, 915, 950, 964, 978, 995, 1019, 1055, 1099, 1136, 1147, 1151, 1165, 1176, 1196, 1218, 1235, 1269, 1297, 1325, 1334, 1344, 1400, 1414, 1419, 1434, 1442, 1456, 1470, 1474, 1485, 1498, 1502, 1508, 1521, 1536, 1788, 2987, 2997, 3041, 3044, 3044, 3050, 3069, 3074, 3095, 3113, 3131, 3136, 3138, 3151, 3156, 3160
Zero-point energy: 636 kJ/mol
Entropy at 298.15 K (vibrations below 60 cm^-1 counted as 60): 532.6 J/(mol K)
Rotational constants (GHz): 0.870, 0.492, 0.360

29
COCC[C@@H](C)OC(=O)C[S@@](C)=O C8H16O4S
H 4.2612 1.0580 -2.2503
H 0.8747 -0.4792 -3.2979
H -2.3107 1.3786 1.0205
O -0.0924 -0.5451 2.5560
C -0.2216 -0.7769 -1.4884
C -0.5543 0.6797 2.0265
H 1.5222 -1.4037 3.4167
H 0.1605 1.0590 1.2899
H 0.5214 1.0428 -2.3909
O 2.2642 0.5813 -0.2022
C -3.1688 -0.8380 -0.4006
O -0.3002 -1.9788 -1.4856
C 1.2321 -0.4296 3.0326
C -1.8290 -0.5553 0.2390
H 1.9089 -0.1331 2.2281
H -2.5913 0.0359 2.1305
C 3.2418 0.9685 -2.6161
S 2.3914 -0.1409 -1.4891
H -3.0561 -1.5287 -1.2334
C -1.9020 0.4331 1.3836
H -0.6482 1.4233 2.8273
H 1.2924 0.3056 3.8418
O -0.9500 0.0538 -0.7466
C 0.7773 -0.0122 -2.3197
H -3.6214 0.0860 -0.7598
H 2.7488 1.9382 -2.5947
H -3.8370 -1.2894 0.3317
H -1.3556 -1.4765 0.5694
H 3.2415 0.5435 -3.6183

**COCC[C@@H](C)OC(=O)Cc1ccc(OC)cc1, C14H20O4**

Frequencies (harmonic, cm-1): 15, 29, 32, 49, 60, 83, 91, 108, 124, 159, 176, 214, 228, 241, 248, 259, 294, 326, 335, 362, 395, 422, 430, 448, 475, 520, 539, 581, 625, 646, 706, 734, 794, 808, 826, 841, 860, 876, 888, 947, 964, 966, 979, 986, 1019, 1032, 1058, 1083, 1125, 1137, 1145, 1161, 1166, 1179, 1183, 1192, 1197, 1213, 1226, 1234, 1266, 1287, 1296, 1302, 1324, 1337, 1342, 1358, 1401, 1414, 1418, 1430, 1455, 1472, 1479, 1480, 1482, 1497, 1499, 1506, 1509, 1512, 1518, 1531, 1555, 1630, 1664, 1789, 2983, 2991, 3020, 3030, 3041, 3045, 3052, 3074, 3088, 3092, 3110, 3127, 3137, 3137, 3138, 3158, 3178, 3181, 3207, 3218
Zero-point energy: 848 kJ/mol
Entropy at 298.15 K (vibrations below 60 cm^-1 counted as 60): 591.9 J/(mol K)
Rotational constants (GHz): 0.653, 0.267, 0.222

38
COCC[C@@H](C)OC(=O)Cc1ccc(OC)cc1 C14H20O4
H -2.5312 0.1568 0.3443
C 1.3441 1.0583 2.4555
C -0.5833 -2.3983 -1.7783
H 2.2216 2.8385 1.6946
O 0.1050 0.3445 2.2237
C 2.0207 0.6071 -1.5959
H 2.3767 1.9592 4.1036
C 1.2932 2.2809 1.5612
H 2.1586 0.4058 2.1501
O 1.1022 -1.6063 2.7557
C 1.1205 1.9298 0.0997
H -2.6357 0.2908 -2.0995
O -1.3159 -1.4181 -3.7665
H 1.0943 2.8415 -0.5100
O 2.2027 1.1148 -0.2939
H -1.9823 -1.0686 2.3426
H 1.1146 -0.0036 -1.6563
H -1.9329 -0.5960 -5.4880
C -1.3373 -1.4050 -2.4070
H 0.0526 -3.2350 0.0806
C -2.0678 -0.4194 -4.4264
H 0.6135 2.0178 4.2337
H 1.9502 1.4176 -2.3292
H 0.4691 2.9268 1.8728
H 2.8848 -0.0089 -1.8279
H -1.1620 -2.6392 2.2451
C -2.0440 -0.4852 -1.6393
C 1.4576 1.4022 3.9234
C -1.1500 -1.6099 1.8953
H -0.0417 -3.1037 -2.3918
C -1.2437 -1.5502 0.3911
H -3.1276 -0.4931 -4.1771
C -1.9864 -0.5673 -0.2475
C -0.5395 -2.4655 -0.3974
H -1.7051 0.5787 -4.1739
C 0.1470 -0.9889 2.3585
H 1.4800 0.4969 4.5258
H 0.1774 1.3938 -0.0515

**COCC[C@@H](C)OC(C)=O, C7H14O3**

Frequencies (harmonic, cm-1): 31, 44, 63, 88, 109, 122, 186, 215, 236, 246, 306, 323, 404, 430, 473, 571, 613, 640, 801, 861, 894, 961, 976, 1011, 1040, 1066, 1072, 1137, 1148, 1166, 1179, 1190, 1233, 1262, 1286, 1300, 1343, 1392, 1410, 1416, 1419, 1430, 1470, 1481, 1482, 1488, 1497, 1500, 1511, 1512, 1530, 1797, 2985, 2994, 3022, 3043, 3047, 3048, 3065, 3095, 3108, 3126, 3140, 3140, 3142, 3180
Zero-point energy: 547 kJ/mol
Entropy at 298.15 K (vibrations below 60 cm^-1 counted as 60): 462.3 J/(mol K)
Rotational constants (GHz): 1.729, 0.790, 0.649

24
COCC[C@@H](C)OC(C)=O C7H14O3
C -0.3553 1.0328 -0.2544
H -2.7056 -2.3158 -2.1009
O 1.0078 -0.1121 2.0676
C 1.4245 -1.2247 2.8220
H 1.2932 2.0318 0.6448
H -0.9166 0.8277 0.6546
H 0.8901 -1.1976 3.7670
C -1.7157 -0.6878 -1.1634
C 1.6566 -0.0612 0.8150
C 1.1248 1.1311 0.0525
H 1.4697 -0.9866 0.2583
O -0.5015 -0.1114 -1.1313
C -1.7250 -1.8542 -2.1079
C -0.8906 2.2684 -0.9441
H -0.3444 2.4502 -1.8698
H -1.9477 2.1510 -1.1698
H -0.7716 3.1356 -0.2956
H -1.4799 -1.5118 -3.1111
H 2.7397 0.0322 0.9584
O -2.6596 -0.3095 -0.5185
H 2.5013 -1.1898 3.0157
H 1.1939 -2.1611 2.3044
H 1.6790 1.2386 -0.8824
H -0.9668 -2.5756 -1.8109

**COc1ccc(CC(=O)O[C@@H](C)CC2CC2)cc1, C15H20O3**

Frequencies (harmonic, cm-1): 17, 34, 50, 69, 72, 83, 96, 117, 153, 166, 194, 224, 246, 262, 277, 325, 332, 359, 380, 422, 423, 441, 473, 496, 520, 539, 620, 646, 710, 736, 779, 797, 808, 825, 840, 842, 847, 876, 890, 912, 947, 959, 967, 975, 981, 1005, 1032, 1047, 1075, 1079, 1083, 1118, 1125, 1136, 1162, 1167, 1183, 1197, 1201, 1214, 1215, 1230, 1231, 1279, 1282, 1302, 1316, 1330, 1336, 1355, 1385, 1401, 1419, 1440, 1455, 1470, 1478, 1479, 1481, 1497, 1506, 1506, 1518, 1518, 1555, 1631, 1664, 1787, 3016, 3021, 3045, 3060, 3072, 3089, 3091, 3127, 3132, 3138, 3138, 3145, 3158, 3163, 3177, 3181, 3205, 3220, 3225, 3239
Zero-point energy: 851 kJ/mol
Entropy at 298.15 K (vibrations below 60 cm^-1 counted as 60): 573.6 J/(mol K)
Rotational constants (GHz): 0.681, 0.257, 0.226

38
COc1ccc(CC(=O)O[C@@H](C)CC2CC2)cc1 C15H20O3
C -1.5030 -0.6638 -0.4356
O 1.1824 -3.0175 2.8359
H 0.1654 1.9958 -4.7281
C 1.0594 2.2668 0.7957
H 0.5143 -4.4427 4.0789
H 1.2094 2.9437 -3.6621
C -2.3690 -1.3415 -1.4631
H -0.7406 -3.2946 3.5642
H -2.6643 0.8434 -1.5384
H 0.4726 -2.8083 4.7743
H -1.9121 -2.1039 -2.0780
C 0.2274 -0.7800 2.9231
H -0.4719 -0.9779 -0.3562
H 2.6529 0.1735 0.0739
C 1.9801 -1.3772 1.3790
C 0.7185 1.9811 -3.7902
C 0.2386 0.5148 2.4045
H -0.1469 -0.4277 -2.7673
H 2.0466 2.5485 0.4314
C 1.1021 0.8782 1.3810
C -0.2217 1.7052 -2.6384
C 1.1019 -1.7301 2.4061
H -0.4590 -1.0255 3.7185
C -0.9095 0.3568 -2.7590
C 1.9753 -0.0888 0.8756
C 0.3007 -3.3995 3.8732
H -0.9665 2.4947 -2.5466
H 1.4826 1.2066 -3.8508
H 0.7336 2.9888 1.5398
H -1.9589 -0.3745 0.4987
H -0.4496 1.2477 2.8058
C 0.0842 2.3413 -0.3578
O 0.5903 1.7305 -1.4408
H 2.6553 -2.1283 0.9947
C -1.9159 0.0741 -1.6767
O -0.9959 2.8727 -0.3085
H -1.4028 0.3323 -3.7351
H -3.4064 -1.5147 -1.2212

**CSCC(=O)OC(C)C, C6H12O2S**

Frequencies (harmonic, cm-1): 36, 60, 81, 109, 166, 175, 212, 217, 266, 279, 322, 411, 428, 480, 612, 702, 742, 814, 832, 891, 922, 941, 961, 985, 999, 1021, 1150, 1161, 1182, 1215, 1250, 1324, 1363, 1375, 1391, 1416, 1426, 1458, 1472, 1491, 1493, 1494, 1504, 1518, 1776, 3045, 3048, 3048, 3082, 3084, 3122, 3131, 3135, 3140, 3140, 3152, 3154
Zero-point energy: 463 kJ/mol
Entropy at 298.15 K (vibrations below 60 cm^-1 counted as 60): 440.5 J/(mol K)
Rotational constants (GHz): 2.619, 0.712, 0.698

21
CSCC(=O)OC(C)C C6H12O2S
H 1.9783 2.5637 -0.5758
H 2.1352 2.9915 1.1327
O -0.1886 -1.1360 1.2343
H -2.2553 -3.3393 -0.5968
C -2.4013 -2.2860 -0.8261
O 0.9765 0.1741 -0.1846
C -0.4133 1.9609 0.6570
H 1.1846 -1.7941 -1.6174
H -0.4616 2.7851 1.3678
C 0.9251 1.2637 0.7701
H -2.3882 -1.7036 0.0913
H -3.3571 -2.1564 -1.3279
H 3.0286 1.6114 0.4820
C 0.3425 -0.9509 0.1656
S -1.1434 -1.7065 -1.9780
C 2.0912 2.1609 0.4299
C 0.3329 -1.9470 -0.9600
H -1.2255 1.2715 0.8749
H 1.0411 0.8332 1.7639
H 0.3416 -2.9559 -0.5544
H -0.5434 2.3595 -0.3486